Calculated reaction enthalpies from bond strengths (gas phase, 298.15 K, bond dissociation enthalpies in kcal/mol, machine-learned potential, ±0.5 kcal/mol)

CC(C)(C)C1CO1 (tert-butyloxirane) + OO (hydrogen peroxide) -> CO (methanol) + CC(C)(O)C1CO1
Broken: C-C in CC(C)(C)C1CO1 (tert-butyloxirane) 85.2, O-O in OO (hydrogen peroxide) 50.1
Formed: C-O in CO (methanol) 91.8, C-O in CC(C)(O)C1CO1 95.7
ΔH = 135.3 - 187.5 = -52.2 kcal/mol